Geometry, calculated (isolated molecules, Å, at the energy minimum):

16
C8H7N
N -2.353 -2.088 2.573
C 0.219 1.172 -0.810
H 0.542 -1.836 0.699
H 0.736 1.828 -1.499
C 0.120 -0.881 0.416
C -1.803 -1.378 1.842
C -1.012 1.555 -0.291
C -1.116 -0.500 0.938
C -1.689 0.723 0.588
H 2.317 -0.007 -1.986
H -2.647 1.005 0.998
C 2.148 -0.440 -1.003
H 2.943 -0.089 -0.344
H -1.446 2.502 -0.576
H 2.237 -1.521 -1.083
C 0.803 -0.046 -0.463
SMILES: Cc1cccc(C#N)c1